**Calculated bonds broken and formed (isolated molecules, 298.15 K, bond dissociation enthalpies in kJ/mol, ±2 kJ/mol)**

NCC=CC(=O)CC(N)=O + CCl (chloromethane) → CCC=CC(=O)CC(N)=O + NCl: ΔH 74.8 kJ/mol
  broken: C-N in NCC=CC(=O)CC(N)=O 287.9, C-Cl in CCl (chloromethane) 349.7
  formed: C-C in CCC=CC(=O)CC(N)=O 306.4, N-Cl in NCl 256.4